Distorted molecules, calculated positions (Å) and forces (eV/Å, ±0.009). Atoms in the order of the SMILES, hydrogens last

C=CC[C@H](N)C(F)(F)F

Energy above the relaxed shape: 0.35 eV

atom x y z Fx Fy Fz
C1 1.55 -1.15 -2.10 2.21 0.90 -2.21
C2 0.60 -1.08 -1.25 -2.72 -4.61 3.49
C3 -0.18 0.04 -0.75 -0.16 1.43 -0.16
C4 -0.06 0.25 0.76 0.05 -0.13 -0.01
N5 -0.71 -0.84 1.46 0.00 0.01 -0.01
C6 -0.62 1.60 1.16 -0.01 0.04 -0.03
F7 0.03 2.61 0.56 -0.01 -0.02 0.02
F8 -1.92 1.72 0.84 0.01 0.00 -0.01
F9 -0.52 1.80 2.48 0.01 -0.01 -0.01
H10 1.85 -0.22 -2.58 0.27 0.01 -0.25
H11 2.07 -2.05 -2.39 -0.15 -0.01 0.14
H12 0.29 -2.11 -0.74 0.62 2.14 -1.04
H13 0.20 0.92 -1.27 -0.19 0.35 0.11
H14 -1.24 -0.06 -1.00 0.05 -0.10 -0.04
H15 0.99 0.27 1.04 0.02 0.00 0.01
H16 -1.70 -0.85 1.27 0.00 0.00 0.00
H17 -0.60 -0.74 2.46 0.00 0.00 0.02

Bond to hydrogen, length, relaxed length, force on H away from its neighbour:
C1–H10 1.09 1.09 0.19
C1–H11 1.08 1.08 -0.10
C2–H12 1.19 1.07 -2.46
C3–H13 1.09 1.09 0.16
C3–H14 1.09 1.09 -0.03
C4–H15 1.09 1.09 0.02
N5–H16 1.01 1.01 0.00
N5–H17 1.01 1.01 0.02

CC(C)(C)NC(=S)Nc1ccc(N)cc1

Energy above the relaxed shape: 9.00 eV

atom x y z Fx Fy Fz
C1 1.11 2.16 1.30 -2.78 -1.11 5.21
C2 1.76 0.77 1.61 1.30 3.91 -9.56
C3 3.09 1.00 0.78 4.74 -4.46 11.23
C4 1.96 0.29 2.88 -3.77 -0.90 5.07
N5 0.95 -0.06 0.75 1.78 -5.64 0.23
C6 1.42 -1.49 0.38 -10.28 7.55 -2.39
S7 2.52 -2.36 0.84 6.91 -4.66 2.80
N8 0.36 -2.00 -0.37 -1.90 0.62 -1.46
C9 -0.91 -1.39 -1.00 4.71 -1.96 2.25
C10 -1.90 -1.00 -0.14 1.63 -0.76 1.84
C11 -2.83 -0.32 -0.82 -7.96 1.17 2.74
C12 -3.00 -0.15 -2.20 -2.95 2.23 1.57
N13 -4.30 0.54 -2.83 8.30 4.31 12.95
C14 -1.94 -0.58 -2.90 -2.99 1.82 -6.20
C15 -0.96 -1.29 -2.38 4.66 -1.13 0.31
H16 0.00 1.95 1.87 2.40 1.23 -2.16
H17 1.12 2.37 0.25 -0.37 0.07 -0.29
H18 1.58 2.95 1.92 -0.18 -0.31 -0.63
H19 3.28 1.34 -0.09 -0.04 2.25 -6.63
H20 3.92 -0.09 0.95 -2.68 3.08 -0.78
H21 3.73 1.71 1.52 -1.25 -1.17 -1.64
H22 2.42 -0.66 2.94 0.29 -0.86 -0.02
H23 2.38 0.94 3.60 1.13 1.04 0.37
H24 0.85 0.24 3.33 2.04 -0.56 -0.65
H25 0.25 0.27 0.13 -0.26 0.62 -0.20
H26 0.44 -2.95 -0.68 0.64 -0.63 -0.02
H27 -1.84 -1.24 1.02 -0.26 0.80 -2.82
H28 -3.87 -0.18 -0.10 2.71 0.27 -2.16
H29 -4.87 0.50 -2.06 -2.87 -0.41 1.23
H30 -4.34 0.21 -3.59 -2.28 -5.82 -12.52
H31 -2.09 -0.32 -4.01 1.07 -0.84 1.31
H32 -0.04 -1.56 -2.99 -1.49 0.23 1.02

Bond to hydrogen, length, relaxed length, force on H away from its neighbour:
C1–H16 1.27 1.09 -3.28
C1–H17 1.07 1.09 0.29
C1–H18 1.11 1.09 -0.65
C3–H19 0.95 1.09 6.85
C3–H20 1.38 1.08 -4.14
C3–H21 1.21 1.09 -2.35
C4–H22 1.06 1.09 0.90
C4–H23 1.06 1.10 1.34
C4–H24 1.20 1.09 -2.11
N5–H25 0.99 1.01 0.51
N8–H26 1.00 1.00 0.65
C10–H27 1.19 1.08 -2.93
C11–H28 1.27 1.09 -3.41
N13–H29 0.96 1.00 2.71
N13–H30 0.83 1.01 13.90
C14–H31 1.15 1.08 -1.59
C15–H32 1.14 1.09 -1.81

O=C(/C=C/O)CC(F)(F)F

Energy above the relaxed shape: 2.55 eV

atom x y z Fx Fy Fz
O1 0.75 -0.11 2.01 -3.34 0.46 -5.33
C2 0.02 0.06 0.84 5.82 -5.12 7.01
C3 -0.10 -1.01 -0.09 -2.45 -0.18 -3.66
C4 0.35 -2.26 0.05 1.09 -1.82 3.31
O5 0.18 -3.39 -0.66 -1.41 2.10 -2.59
C6 -0.48 1.33 0.69 -2.71 6.77 -1.90
C7 0.33 2.11 -0.45 -1.35 -1.15 -2.68
F8 1.69 1.98 -0.24 -2.88 1.23 -0.56
F9 0.07 1.55 -1.82 0.88 0.97 3.48
F10 -0.19 3.39 -0.62 2.03 -2.03 0.95
H11 -0.77 -0.91 -1.04 1.25 0.47 1.68
H12 0.83 -2.55 1.02 -0.08 0.56 -0.98
H13 -0.30 -3.12 -1.53 1.12 -0.89 1.91
H14 -0.30 2.01 1.59 -0.38 -1.34 -1.08
H15 -1.63 1.37 0.39 2.42 -0.04 0.44

Bond to hydrogen, length, relaxed length, force on H away from its neighbour:
C3–H11 1.17 1.07 -2.05
C4–H12 1.12 1.08 -1.03
O5–H13 1.03 0.96 -2.37
C6–H14 1.14 1.08 -1.71
C6–H15 1.19 1.09 -2.45

C/C([SiH3])=C\CCO

Energy above the relaxed shape: 3.20 eV

atom x y z Fx Fy Fz
C1 0.90 -1.47 0.79 -5.08 1.63 1.27
C2 -0.28 -0.32 0.83 6.51 -4.36 10.09
Si3 -0.60 0.40 2.65 2.24 -4.14 -0.71
C4 -0.85 0.20 -0.11 -5.00 4.65 -5.91
C5 -0.71 -0.17 -1.47 1.94 -1.89 -6.87
C6 0.12 0.82 -2.35 1.93 3.27 3.95
O7 1.58 0.85 -1.89 -2.55 0.58 4.82
H8 1.75 -1.27 1.31 2.25 1.44 1.65
H9 1.15 -1.62 -0.18 0.76 -0.93 -3.24
H10 0.50 -2.33 1.28 -0.37 -0.78 -0.13
H11 0.69 0.90 3.13 0.06 0.09 0.19
H12 -1.48 1.41 2.50 -2.19 2.21 -0.04
H13 -1.02 -0.81 3.58 0.20 1.31 -0.82
H14 -1.53 1.08 0.00 0.30 -0.68 0.27
H15 -0.14 -1.18 -1.77 -1.49 1.90 1.35
H16 -1.61 -0.17 -2.14 -0.08 -0.36 1.26
H17 0.32 0.66 -3.35 -0.54 -1.16 -2.33
H18 -0.25 1.94 -2.28 0.35 -2.18 0.06
H19 1.45 1.00 -0.76 0.76 -0.60 -4.86

Bond to hydrogen, length, relaxed length, force on H away from its neighbour:
C1–H8 1.02 1.08 3.01
C1–H9 1.01 1.09 3.43
C1–H10 1.07 1.09 0.71
Si3–H11 1.46 1.47 0.15
Si3–H12 1.35 1.48 3.09
Si3–H13 1.58 1.48 -1.54
C4–H14 1.12 1.08 -0.69
C5–H15 1.20 1.09 -2.65
C5–H16 1.12 1.10 -0.69
C6–H17 1.03 1.08 2.33
C6–H18 1.18 1.10 -2.17
O7–H19 1.15 0.96 -4.95

C/C=C\OCOC

Energy above the relaxed shape: 1.01 eV

atom x y z Fx Fy Fz
C1 0.72 -0.33 2.56 1.18 -1.08 0.75
C2 0.84 -1.25 1.39 0.51 -0.23 -2.03
C3 0.23 -1.17 0.20 -1.16 1.42 1.65
O4 -0.80 -0.17 0.04 1.84 -2.18 1.81
C5 -1.35 -0.22 -1.15 -1.06 4.34 -3.95
O6 -0.34 0.36 -2.20 -2.63 -2.90 1.18
C7 0.00 1.64 -1.89 -0.73 1.77 -2.70
H8 -0.05 0.41 2.50 -0.34 0.62 -0.52
H9 0.43 -0.98 3.38 0.10 0.12 0.44
H10 1.71 0.10 2.82 -0.91 -0.14 -0.23
H11 1.62 -2.04 1.36 -0.35 0.44 0.59
H12 0.36 -1.83 -0.62 0.08 -0.16 -0.34
H13 -2.22 0.57 -1.12 1.38 -1.53 -0.21
H14 -1.70 -1.12 -1.66 0.44 -0.42 0.65
H15 0.55 1.69 -1.03 1.05 0.43 2.20
H16 -0.87 2.37 -1.91 0.75 -0.79 0.27
H17 0.65 1.92 -2.74 -0.15 0.31 0.44

Bond to hydrogen, length, relaxed length, force on H away from its neighbour:
C1–H8 1.07 1.09 0.70
C1–H9 1.09 1.10 0.23
C1–H10 1.11 1.09 -0.92
C2–H11 1.11 1.08 -0.57
C3–H12 1.06 1.08 0.37
C5–H13 1.18 1.09 -2.05
C5–H14 1.09 1.10 -0.10
C7–H15 1.02 1.09 2.44
C7–H16 1.14 1.10 -1.09
C7–H17 1.11 1.08 -0.35

O=C[C@H](O)/C=C/OC(F)(F)F

Energy above the relaxed shape: 1.70 eV

atom x y z Fx Fy Fz
O1 -0.28 2.90 -1.82 0.04 -0.29 -0.10
C2 -0.90 1.85 -1.75 0.80 2.23 1.02
C3 -1.25 1.32 -0.40 -0.69 -3.28 -3.65
O4 -0.57 1.91 0.51 3.36 5.92 3.32
C5 -0.72 -0.14 -0.45 -2.99 3.18 0.03
C6 0.08 -0.56 0.45 2.41 -3.88 -0.47
O7 0.51 -1.93 0.30 2.21 0.07 0.90
C8 1.58 -2.36 1.13 -3.58 1.20 2.47
F9 1.78 -3.61 0.91 0.36 -0.57 -0.65
F10 1.05 -2.27 2.46 1.24 0.06 -1.82
F11 2.74 -1.70 1.16 -1.08 -0.01 -0.75
H12 -1.18 1.36 -2.63 -0.71 -1.14 -1.58
H13 -2.37 1.40 -0.37 0.35 -0.34 0.44
H14 -0.11 2.82 0.18 -1.85 -3.15 0.60
H15 -1.24 -0.82 -1.01 -1.08 -1.82 -1.88
H16 0.68 -0.06 1.08 1.21 1.83 2.12

Bond to hydrogen, length, relaxed length, force on H away from its neighbour:
C2–H12 1.05 1.10 2.05
C3–H13 1.12 1.10 -0.36
O4–H14 1.07 0.97 -3.65
C5–H15 1.02 1.07 2.79
C6–H16 1.00 1.08 2.97